## Calculated enthalpies of homolysis of [SiH3]c1cccc(C=Cc2ccc(Cl)cc2)c1 (gas phase, 298.15 K, machine-learned potential, ±3 kJ/mol)

bond: radicals formed | enthalpy of homolysis (kJ/mol)
Si-H: [SiH2]c1cccc(C=Cc2ccc(Cl)cc2)c1 + [H] | 377.0
C-Cl: [SiH3]c1cccc(C=Cc2cc[c]cc2)c1 + [Cl] | 406.9
C-Si: [SiH3] + Clc1ccc(C=Cc2c[c]ccc2)cc1 | 408.8
C-H: [SiH3]c1cccc(C=[C]c2ccc(Cl)cc2)c1 + [H] | 433.4
C-H: [SiH3]c1cccc([C]=Cc2ccc(Cl)cc2)c1 + [H] | 433.7
C-H: [SiH3]c1[c]c(C=Cc2ccc(Cl)cc2)ccc1 + [H] | 461.7
C-H: [SiH3]c1[c]ccc(C=Cc2ccc(Cl)cc2)c1 + [H] | 467.3
C-H: [SiH3]c1cc[c]c(C=Cc2ccc(Cl)cc2)c1 + [H] | 467.5
C-H: [SiH3]c1cccc(C=Cc2[c]cc(Cl)cc2)c1 + [H] | 469.3
C-H: [SiH3]c1c[c]cc(C=Cc2ccc(Cl)cc2)c1 + [H] | 470.0
C-H: [SiH3]c1cccc(C=Cc2c[c]c(Cl)cc2)c1 + [H] | 478.2
C-C: [SiH3]c1c[c]ccc1 + [CH]=Cc1ccc(Cl)cc1 | 489.1
C-C: [CH]=Cc1cccc([SiH3])c1 + Clc1cc[c]cc1 | 492.6